Computed deprotonation enthalpy by substituent (isolated molecules, 298.15 K, from a machine-learned potential, ±0.03 eV):

substituent: molecule, product, deprotonation enthalpy (eV)
dimethylamino: CN(C)COC(=O)C(N)c1ccccc1, CN(C)COC(=O)[C-](N)c1ccccc1, 15.315
vinyl: C=CCOC(=O)C(N)c1ccccc1, C=CCOC(=O)[C-](N)c1ccccc1, 15.321
carboxy: NC(C(=O)OCC(=O)O)c1ccccc1, N[C-](C(=O)OCC(=O)O)c1ccccc1, 14.602
bromo: NC(C(=O)OCBr)c1ccccc1, N[C-](C(=O)OCBr)c1ccccc1, 14.915
H: COC(=O)C(N)c1ccccc1, COC(=O)[C-](N)c1ccccc1, 15.385
methoxycarbonyl: COC(=O)COC(=O)C(N)c1ccccc1, COC(=O)COC(=O)[C-](N)c1ccccc1, 15.179
phenyl: NC(C(=O)OCc1ccccc1)c1ccccc1, N[C-](C(=O)OCc1ccccc1)c1ccccc1, 15.329
methyl: CCOC(=O)C(N)c1ccccc1, CCOC(=O)[C-](N)c1ccccc1, 15.396
acetoxy: CC(=O)OCOC(=O)C(N)c1ccccc1, CC(=O)OCOC(=O)[C-](N)c1ccccc1, 15.089
methylsulfonyl: CS(=O)(=O)COC(=O)C(N)c1ccccc1, CS(=O)(=O)COC(=O)[C-](N)c1ccccc1, 14.772
cyclopropyl: NC(C(=O)OCC1CC1)c1ccccc1, N[C-](C(=O)OCC1CC1)c1ccccc1, 15.360
trifluoromethyl: NC(C(=O)OCC(F)(F)F)c1ccccc1, N[C-](C(=O)OCC(F)(F)F)c1ccccc1, 14.992
acetamido: CC(=O)NCOC(=O)C(N)c1ccccc1, CC(=O)NCOC(=O)[C-](N)c1ccccc1, 15.028
methylthio: CSCOC(=O)C(N)c1ccccc1, CSCOC(=O)[C-](N)c1ccccc1, 15.170
tert-butyl: CC(C)(C)COC(=O)C(N)c1ccccc1, CC(C)(C)COC(=O)[C-](N)c1ccccc1, 15.361
acetyl: CC(=O)COC(=O)C(N)c1ccccc1, CC(=O)COC(=O)[C-](N)c1ccccc1, 15.070
aminomethyl: NCCOC(=O)C(N)c1ccccc1, NCCOC(=O)[C-](N)c1ccccc1, 15.289
hydroxymethyl: NC(C(=O)OCCO)c1ccccc1, N[C-](C(=O)OCCO)c1ccccc1, 15.018
cyano: N#CCOC(=O)C(N)c1ccccc1, N#CCOC(=O)[C-](N)c1ccccc1, 14.882
methoxy: COCOC(=O)C(N)c1ccccc1, COCOC(=O)[C-](N)c1ccccc1, 15.267
carbamoyl: NC(=O)COC(=O)C(N)c1ccccc1, NC(=O)COC(=O)[C-](N)c1ccccc1, 14.951
ethynyl: C#CCOC(=O)C(N)c1ccccc1, C#CCOC(=O)[C-](N)c1ccccc1, 15.222
chloro: NC(C(=O)OCCl)c1ccccc1, N[C-](C(=O)OCCl)c1ccccc1, 14.961
isopropyl: CC(C)COC(=O)C(N)c1ccccc1, CC(C)COC(=O)[C-](N)c1ccccc1, 15.374
mercapto: NC(C(=O)OCS)c1ccccc1, N[C-](C(=O)OCS)c1ccccc1, 15.132
hydroxy: NC(C(=O)OCO)c1ccccc1, N[C-](C(=O)OCO)c1ccccc1, 15.055
formyl: NC(C(=O)OCC=O)c1ccccc1, N[C-](C(=O)OCC=O)c1ccccc1, 15.016
amino: NCOC(=O)C(N)c1ccccc1, NCOC(=O)[C-](N)c1ccccc1, 15.269
nitro: NC(C(=O)OC[N+](=O)[O-])c1ccccc1, N[C-](C(=O)OC[N+](=O)[O-])c1ccccc1, 14.854
ethyl: CCCOC(=O)C(N)c1ccccc1, CCCOC(=O)[C-](N)c1ccccc1, 15.401

bromo: O=C(CC(F)(F)F)Nc1cccc(Br)c1, O=C(CC(F)(F)F)[N-]c1cccc(Br)c1, 14.489
cyclopropyl: O=C(CC(F)(F)F)Nc1cccc(C2CC2)c1, O=C(CC(F)(F)F)[N-]c1cccc(C2CC2)c1, 14.675
aminomethyl: NCc1cccc(NC(=O)CC(F)(F)F)c1, NCc1cccc([N-]C(=O)CC(F)(F)F)c1, 14.666
nitro: O=C(CC(F)(F)F)Nc1cccc([N+](=O)[O-])c1, O=C(CC(F)(F)F)[N-]c1cccc([N+](=O)[O-])c1, 14.273
trifluoromethyl: O=C(CC(F)(F)F)Nc1cccc(C(F)(F)F)c1, O=C(CC(F)(F)F)[N-]c1cccc(C(F)(F)F)c1, 14.414
ethyl: CCc1cccc(NC(=O)CC(F)(F)F)c1, CCc1cccc([N-]C(=O)CC(F)(F)F)c1, 14.753
hydroxy: O=C(CC(F)(F)F)Nc1cccc(O)c1, O=C(CC(F)(F)F)[N-]c1cccc(O)c1, 14.647
tert-butyl: CC(C)(C)c1cccc(NC(=O)CC(F)(F)F)c1, CC(C)(C)c1cccc([N-]C(=O)CC(F)(F)F)c1, 14.733
ethynyl: C#Cc1cccc(NC(=O)CC(F)(F)F)c1, C#Cc1cccc([N-]C(=O)CC(F)(F)F)c1, 14.581
dimethylamino: CN(C)c1cccc(NC(=O)CC(F)(F)F)c1, CN(C)c1cccc([N-]C(=O)CC(F)(F)F)c1, 14.798
fluoro: O=C(CC(F)(F)F)Nc1cccc(F)c1, O=C(CC(F)(F)F)[N-]c1cccc(F)c1, 14.564
cyano: N#Cc1cccc(NC(=O)CC(F)(F)F)c1, N#Cc1cccc([N-]C(=O)CC(F)(F)F)c1, 14.282
acetyl: CC(=O)c1cccc(NC(=O)CC(F)(F)F)c1, CC(=O)c1cccc([N-]C(=O)CC(F)(F)F)c1, 14.475
acetoxy: CC(=O)Oc1cccc(NC(=O)CC(F)(F)F)c1, CC(=O)Oc1cccc([N-]C(=O)CC(F)(F)F)c1, 14.523
methylsulfonyl: CS(=O)(=O)c1cccc(NC(=O)CC(F)(F)F)c1, CS(=O)(=O)c1cccc([N-]C(=O)CC(F)(F)F)c1, 14.317
methoxy: COc1cccc(NC(=O)CC(F)(F)F)c1, COc1cccc([N-]C(=O)CC(F)(F)F)c1, 14.694
H: O=C(CC(F)(F)F)Nc1ccccc1, O=C(CC(F)(F)F)[N-]c1ccccc1, 14.739
methylthio: CSc1cccc(NC(=O)CC(F)(F)F)c1, CSc1cccc([N-]C(=O)CC(F)(F)F)c1, 14.617
acetamido: CC(=O)Nc1cccc(NC(=O)CC(F)(F)F)c1, CC(=O)Nc1cccc([N-]C(=O)CC(F)(F)F)c1, 14.574
amino: Nc1cccc(NC(=O)CC(F)(F)F)c1, Nc1cccc([N-]C(=O)CC(F)(F)F)c1, 14.795
mercapto: O=C(CC(F)(F)F)Nc1cccc(S)c1, O=C(CC(F)(F)F)[N-]c1cccc(S)c1, 14.579
vinyl: C=Cc1cccc(NC(=O)CC(F)(F)F)c1, C=Cc1cccc([N-]C(=O)CC(F)(F)F)c1, 14.678
carboxy: O=C(CC(F)(F)F)Nc1cccc(C(=O)O)c1, O=C(CC(F)(F)F)[N-]c1cccc(C(=O)O)c1, 14.513
methoxycarbonyl: COC(=O)c1cccc(NC(=O)CC(F)(F)F)c1, COC(=O)c1cccc([N-]C(=O)CC(F)(F)F)c1, 14.562
isopropyl: CC(C)c1cccc(NC(=O)CC(F)(F)F)c1, CC(C)c1cccc([N-]C(=O)CC(F)(F)F)c1, 14.738
formyl: O=Cc1cccc(NC(=O)CC(F)(F)F)c1, O=Cc1cccc([N-]C(=O)CC(F)(F)F)c1, 14.430
methyl: Cc1cccc(NC(=O)CC(F)(F)F)c1, Cc1cccc([N-]C(=O)CC(F)(F)F)c1, 14.767
carbamoyl: NC(=O)c1cccc(NC(=O)CC(F)(F)F)c1, NC(=O)c1cccc([N-]C(=O)CC(F)(F)F)c1, 14.445
hydroxymethyl: O=C(CC(F)(F)F)Nc1cccc(CO)c1, O=C(CC(F)(F)F)[N-]c1cccc(CO)c1, 14.607
chloro: O=C(CC(F)(F)F)Nc1cccc(Cl)c1, O=C(CC(F)(F)F)[N-]c1cccc(Cl)c1, 14.510